Calculated enthalpies of isomers of C5H5F3O (gas phase, 298.15 K, machine-learned potential, ±0.4 kcal/mol)

isomer: relative enthalpy (kcal/mol)
- FC(F)(F)O[C@H]1C=CC1: 21.6
- O=C[C@H](/C=C\F)C(F)F: 18.9
- CCC(=C=O)C(F)(F)F: 4.3
- C=CC(=O)CC(F)(F)F: 0.0